Conformers (calculated, gas phase, atoms numbered as in the SMILES, hydrogens last, machine-learned potential, ±0.004 eV)

**O=C(N[C@@H]1CC[C@@H]1CCC[C@H]1CCCCSCC1)[C@H]1CCCCS1**

conformer,shape,ΔE (eV)
1,O1-C2-N3-C4 4°; C2-N3-C4-C5 -166°; C6-C7-C8-C9 -42°; C7-C8-C9-C10 175°; C8-C9-C10-C11 59°; C2 on C19 axial,0.000
2,O1-C2-N3-C4 10°; C2-N3-C4-C5 38°; C6-C7-C8-C9 -180°; C7-C8-C9-C10 -74°; C8-C9-C10-C11 -174°; C2 on C19 axial,0.054
3,O1-C2-N3-C4 4°; C2-N3-C4-C5 170°; C6-C7-C8-C9 82°; C7-C8-C9-C10 -179°; C8-C9-C10-C11 -55°; C2 on C19 axial,0.068
4,O1-C2-N3-C4 3°; C2-N3-C4-C5 -131°; C6-C7-C8-C9 179°; C7-C8-C9-C10 180°; C8-C9-C10-C11 -61°,0.239

**C=CC[C@@H]1CC[C@@H]1C#CC**

conformer,shape,ΔE (eV)
1,C1-C2-C3-C4 116°; C2-C3-C4-C5 -75°,0.000
2,C1-C2-C3-C4 117°; C2-C3-C4-C5 -74°,0.001
3,C1-C2-C3-C4 116°; C2-C3-C4-C5 172°,0.001
4,C1-C2-C3-C4 -113°; C2-C3-C4-C5 178°,0.007
5,C1-C2-C3-C4 114°; C2-C3-C4-C5 -69°,0.015

**C=CC[C@@H]1CC[C@H]1C#CC**

conformer,shape,ΔE (eV)
1,C1-C2-C3-C4 115°; C2-C3-C4-C5 -69°,0.000
2,C1-C2-C3-C4 122°; C2-C3-C4-C5 173°,0.009
3,C1-C2-C3-C4 -118°; C2-C3-C4-C5 -68°,0.010
4,C1-C2-C3-C4 -4°; C2-C3-C4-C5 -72°,0.020
5,C1-C2-C3-C4 112°; C2-C3-C4-C5 51°,0.026

**CC(=O)[C@@H]1C[C@@H]2CSCS[C@]23[C@H](C1)OC[C@@H]3C#N**

conformer,shape,ΔE (eV)
1,C1-C2-C4-C5 -61°,0.000
2,C1-C2-C4-C5 -149°,0.041
3,C1-C2-C4-C5 80°,0.086
4,C1-C2-C4-C5 -151°,0.128
5,C1-C2-C4-C5 -70°,0.137

**CC(=O)[C@@H]1C[C@H]2CSCS[C@@]23[C@H](C#N)CO[C@@H]3C1**

conformer,shape,ΔE (eV)
1,C1-C2-C4-C5 -174°,0.000
2,C1-C2-C4-C5 -167°,0.005
3,C1-C2-C4-C5 -174°,0.006
4,C1-C2-C4-C5 -87°,0.044
5,C1-C2-C4-C5 -62°,0.065

**CC(=O)[C@@H]1C[C@H]2CSCS[C@]23[C@@H](C#N)CO[C@@H]3C1**

conformer,shape,ΔE (eV)
1,C1-C2-C4-C5 175°; C2 on C4 axial; C7 on C6 equatorial; S10 on C11 axial; C12 on C11 equatorial; O16 on C17 axial; C5 on C6 axial; C12 on C11 axial; C17 on C11 equatorial,0.000
2,C1-C2-C4-C5 -33°; C2 on C4 axial; C7 on C6 equatorial; S10 on C11 axial; C12 on C11 equatorial; O16 on C17 axial; C5 on C6 axial; C12 on C11 axial; C17 on C11 equatorial,0.166
3,C1-C2-C4-C5 -151°,0.234
4,C1-C2-C4-C5 -155°,0.234
5,C1-C2-C4-C5 47°,0.303